Geometry (calculated, isolated molecules, Å, at the energy minimum):

45
C18H21F3N2O
C 0.56 3.74 0.13
C 1.04 2.21 2.10
H 1.82 -4.16 -3.20
C -0.22 1.40 0.18
H -0.59 -3.35 2.51
C 2.19 3.08 4.08
C -1.09 -2.20 0.75
C -0.36 0.10 0.73
F 1.83 4.05 -0.15
H -2.71 -2.07 -2.77
F 0.09 4.74 0.91
F -0.12 3.79 -1.01
C -1.67 -0.88 -1.31
C -0.60 -0.50 -2.37
C -2.81 0.15 -1.34
C 2.07 -3.11 -3.06
H -3.07 -2.54 -1.11
H -2.51 1.14 -1.02
N 1.75 3.23 2.71
H -3.61 -0.18 -0.68
C 0.92 0.96 2.66
N 0.56 -1.36 -2.32
H 1.38 2.83 4.76
H 2.50 -2.97 -2.07
C 0.24 -0.10 2.01
C 0.82 -2.30 -3.28
O 0.11 -2.45 -4.26
H 2.65 4.01 4.39
C 0.15 -1.36 2.65
H 0.60 -1.49 3.62
H 1.15 -1.33 -1.51
H -1.03 -0.62 -3.36
C 0.44 2.41 0.82
H -1.58 -3.04 0.30
H -1.53 -3.00 -1.85
C -0.51 -2.38 2.03
H 2.94 2.29 4.15
C -2.28 -2.21 -1.78
H 2.80 -2.84 -3.82
C -1.04 -0.99 0.08
H -3.21 0.22 -2.35
H -0.66 1.63 -0.78
H 1.34 0.76 3.63
H 1.49 4.16 2.45
H -0.27 0.53 -2.26

Structure: CNc1cc2cccc(C(C)(C)CNC(C)=O)c2cc1C(F)(F)F

36
C11H19N3O2S
H -1.44 -0.02 3.58
H -0.27 -0.18 -1.69
H 1.46 -0.56 0.00
C -2.52 -2.11 0.46
H -2.74 0.59 -0.34
N 1.51 0.09 -2.73
C 2.73 0.87 -2.71
C -2.05 0.04 1.47
C 1.22 0.47 -0.26
C 2.50 1.30 -0.25
C -0.51 0.06 1.57
H -2.36 1.85 0.63
O -0.13 2.20 0.66
H 3.79 -0.16 -1.14
H -3.68 -3.58 1.56
N -2.61 -1.27 1.54
C -1.40 0.57 2.68
H 3.40 0.50 -3.49
H -1.41 1.64 2.80
H 0.25 1.50 -1.88
H -2.69 -4.21 0.22
C -3.31 -3.38 0.55
H 1.72 -0.90 -2.65
H -3.35 -1.42 2.19
S 3.25 1.12 1.40
H -0.05 -0.91 1.69
C 3.44 0.85 -1.36
N -2.78 0.93 0.62
C 0.59 0.48 -1.68
H 2.22 2.35 -0.38
C 0.19 1.02 0.70
H 4.23 2.01 1.23
H 4.32 1.50 -1.38
H -4.16 -3.31 -0.13
O -1.83 -1.84 -0.51
H 2.47 1.90 -2.97

Structure: CC(=O)N[C@@]1(N)C[C@@H]1C(=O)[C@H]1CNCC[C@@H]1S

36
C11H19N3O2S
H -0.49 2.62 -1.47
N 1.64 -0.29 2.11
C 0.02 -1.42 0.54
O -2.07 1.57 1.01
H 2.75 -1.29 -0.26
H -3.63 1.77 -2.21
H 0.08 -1.53 2.68
C -0.49 3.37 0.96
C -1.35 2.30 0.35
H -1.01 3.80 1.81
H -1.86 -1.16 -1.38
N -3.27 0.97 -1.71
C 0.28 -0.77 1.92
H 0.87 -3.32 1.00
H -1.65 0.02 -3.58
H 3.61 -0.95 2.03
C 2.61 -1.35 1.89
C 2.50 -2.01 0.52
S 0.88 -3.33 -1.33
H -3.64 1.01 -0.76
H 1.35 -2.32 -2.06
H -0.22 4.15 0.26
H -0.96 -1.90 0.56
H 2.46 -2.11 2.67
C 0.01 -0.38 -0.56
C -1.85 1.03 -1.65
O 0.94 0.41 -0.70
H 1.82 0.45 1.44
C -1.08 0.42 -2.75
H -0.42 0.05 2.07
H -0.11 0.83 -2.97
C -1.18 -0.33 -1.44
C 1.08 -2.51 0.29
H 0.42 2.90 1.33
H 3.19 -2.85 0.43
N -1.27 2.18 -1.01

Structure: CC(=O)N[C@@]1(N)C[C@H]1C(=O)[C@@H]1CNCC[C@@H]1S

36
C11H19N3O2S
H 2.08 -2.09 -1.56
H 1.31 -3.49 -2.32
H 2.73 2.63 0.33
N -2.96 -1.33 -1.82
H 2.43 2.67 2.76
C -1.79 -0.68 0.26
H 1.97 0.52 1.67
H -0.44 -3.12 -0.78
H -2.44 0.17 0.20
C -2.43 -2.04 0.50
S 0.71 0.56 3.70
H 0.75 3.17 2.57
H -1.82 -2.73 1.07
N -0.81 -2.38 -1.36
O 0.34 -1.38 1.02
C 1.86 3.15 0.74
H -3.49 -2.05 0.67
H 0.66 -0.75 3.40
H 2.10 4.21 0.82
C -1.97 -1.70 -0.87
C 0.36 1.61 -0.31
H 1.82 -2.09 -3.31
C 1.55 2.59 2.12
H -0.47 1.52 -1.02
O -0.18 -0.62 -2.63
N 0.68 3.01 -0.11
H -0.89 1.53 1.42
H -2.53 -0.76 -2.54
C 1.40 -2.40 -2.36
C 1.13 1.13 2.02
H -3.34 -2.16 -2.26
C -0.03 0.98 1.04
H 0.84 3.45 -1.00
H 1.20 1.03 -0.73
C 0.08 -1.71 -2.15
C -0.43 -0.46 0.81

Structure: CC(=O)N[C@@]1(N)C[C@H]1C(=O)[C@@H]1CNCC[C@H]1S